Deprotonation enthalpies, computed (isolated molecules, 298.15 K, machine-learned potential, ±1.9 kJ/mol)

O=CCOCC1CC1

ion formed: atom | deprotonation enthalpy (kJ/mol)
O=C[CH-]OCC1CC1: C | 1512.1

O=C1OC(O)CC1Cl

O=C1OC(O)C[C-]1Cl: C | 1481.0